Computed proton affinities of C#CCC(O)C=C (gas phase, 298.15 K, from a machine-learned potential, ±1.8 kJ/mol):

| ion formed | atom | proton affinity (kJ/mol) |
| --- | --- | --- |
| C#CCC([OH2+])C=C | O | 808 |